Computed positions (Å), relaxed positions (Å), forces (kcal/mol/Å, ±0.2) and work on the way back, half of force times distance (kcal/mol), distorted molecules. Atoms in the order of the SMILES, hydrogens last

# c1ccc([C@H]2C[C@H]2c2ccccc2)cc1

atom	x (Å)	y (Å)	z (Å)	x0 (Å)	y0 (Å)	z0 (Å)	Fx (kcal/mol/Å)	Fy (kcal/mol/Å)	Fz (kcal/mol/Å)	work (kcal/mol)
C1	-2.661	-1.414	1.658	-2.723	-1.439	1.630	-123.1	1.8	-162.9	6.1
C2	-3.296	-1.163	0.311	-3.271	-1.189	0.377	51.0	-21.8	101.3	4.3
C3	-2.677	-0.255	-0.515	-2.699	-0.235	-0.456	-18.4	-26.7	52.6	1.5
C4	-1.653	0.496	-0.117	-1.573	0.490	-0.058	81.5	22.5	78.9	5.5
C5	-1.060	1.553	-0.999	-0.995	1.475	-1.005	-52.9	-122.7	12.8	3.0
C6	-0.148	2.485	-0.603	-0.050	2.564	-0.570	99.5	200.3	73.9	14.0
C7	0.414	1.356	-1.318	0.476	1.436	-1.402	29.1	50.3	-128.9	8.3
C8	1.395	0.408	-0.829	1.390	0.410	-0.828	-10.2	-31.0	7.8	0.0
C9	1.261	-0.968	-1.185	1.230	-0.933	-1.177	-85.5	121.9	-53.3	3.2
C10	2.116	-1.796	-0.686	2.076	-1.905	-0.660	22.7	-160.2	-2.2	8.2
C11	3.111	-1.482	0.183	3.095	-1.548	0.218	66.8	21.9	46.1	-0.5
C12	3.347	-0.096	0.491	3.264	-0.215	0.571	-43.2	-71.0	-13.7	5.5
C13	2.417	0.804	0.026	2.415	0.757	0.049	-3.4	11.4	-18.1	-0.5
C14	-1.069	0.179	1.223	-1.033	0.231	1.204	114.3	199.3	-187.2	9.0
C15	-1.642	-0.634	1.945	-1.603	-0.725	2.038	-3.9	-165.7	232.0	18.3
H16	-3.151	-2.160	2.180	-3.164	-2.180	2.282	-7.5	-25.4	38.1	2.2
H17	-4.219	-1.636	0.107	-4.144	-1.735	0.048	-13.8	-11.7	-13.1	0.4
H18	-3.152	-0.029	-1.349	-3.132	-0.046	-1.430	-43.8	22.0	-94.4	3.2
H19	-1.673	1.642	-1.827	-1.665	1.737	-1.812	-21.4	19.4	-35.7	0.6
H20	-0.115	3.654	-1.037	-0.159	3.537	-1.026	-6.9	-77.8	11.8	4.8
H21	0.247	2.728	0.478	0.228	2.582	0.474	-30.5	-29.5	-39.7	2.5
H22	0.684	1.712	-2.544	0.656	1.662	-2.446	-20.5	-29.4	80.1	4.9
H23	0.421	-1.213	-1.901	0.424	-1.213	-1.842	26.8	-0.2	24.2	0.8
H24	1.886	-2.886	-1.002	1.934	-2.941	-0.933	22.2	36.3	20.4	0.2
H25	3.770	-2.284	0.666	3.750	-2.305	0.626	-24.9	29.7	-21.3	0.4
H26	4.009	0.145	1.252	4.053	0.071	1.252	33.1	12.9	21.5	0.3
H27	2.508	1.851	0.249	2.548	1.795	0.324	-0.5	6.6	5.2	0.0
H28	-0.101	0.727	1.486	-0.157	0.767	1.541	-37.3	-19.9	-3.4	0.6
H29	-1.232	-1.042	2.956	-1.166	-0.910	3.010	0.8	36.5	-33.2	1.5

Sum of the work: 108.4 kcal/mol. Energy above the relaxed shape: 109.6 kcal/mol

# C#C/C=N/CCF

atom	x (Å)	y (Å)	z (Å)	x0 (Å)	y0 (Å)	z0 (Å)	Fx (kcal/mol/Å)	Fy (kcal/mol/Å)	Fz (kcal/mol/Å)	work (kcal/mol)
C1	-1.204	0.022	-3.378	-1.150	0.052	-3.414	-49.7	20.9	-312.9	4.6
C2	-1.016	-0.005	-2.284	-0.965	-0.056	-2.227	66.6	-27.6	335.0	11.9
C3	-0.720	-0.264	-0.820	-0.787	-0.253	-0.820	-72.9	-52.8	-81.7	2.2
N4	-0.224	0.547	-0.077	-0.214	0.622	-0.095	62.8	100.1	25.0	3.8
C5	-0.010	0.282	1.298	-0.071	0.291	1.308	-150.6	-33.5	-2.3	4.4
C6	1.310	0.072	1.611	1.385	0.072	1.635	136.0	-49.9	35.5	5.5
F7	1.829	-1.149	1.006	1.822	-1.093	1.023	-20.0	24.5	9.9	0.8
H8	-1.324	0.169	-4.452	-1.303	0.170	-4.458	0.0	-6.6	25.2	-0.1
H9	-1.167	-1.156	-0.375	-1.170	-1.191	-0.410	1.5	-13.2	-11.1	0.4
H10	-0.442	1.119	1.896	-0.426	1.138	1.897	9.4	-12.5	-8.3	0.0
H11	-0.642	-0.680	1.532	-0.643	-0.600	1.595	22.9	32.6	5.2	1.5
H12	1.530	-0.076	2.695	1.527	-0.043	2.708	-10.6	6.8	-18.3	0.0
H13	1.967	0.825	1.215	1.993	0.893	1.261	4.6	11.5	-1.4	0.4

Sum of the work: 35.5 kcal/mol. Energy above the relaxed shape: 33.7 kcal/mol

# COC(=O)[C@@H]1C[C@@H]1SC

atom	x (Å)	y (Å)	z (Å)	x0 (Å)	y0 (Å)	z0 (Å)	Fx (kcal/mol/Å)	Fy (kcal/mol/Å)	Fz (kcal/mol/Å)	work (kcal/mol)
C1	2.418	1.355	-0.503	2.469	1.421	-0.552	-56.9	54.9	-74.7	2.2
O2	1.501	0.251	-0.577	1.685	0.225	-0.596	322.3	-71.9	112.3	29.5
C3	0.407	0.437	-0.908	0.404	0.420	-0.968	-216.6	-52.7	-73.2	3.0
O4	0.043	1.445	-1.329	-0.048	1.501	-1.239	-77.8	144.4	-50.5	5.3
C5	-0.384	-0.818	-0.954	-0.340	-0.863	-0.975	1.8	-77.8	8.8	1.7
C6	-1.868	-0.836	-1.430	-1.778	-0.832	-1.395	44.8	-39.8	26.8	2.4
C7	-1.524	-1.019	0.104	-1.457	-1.073	0.045	12.0	46.8	-69.3	1.2
S8	-1.941	0.221	1.298	-1.883	0.154	1.244	0.0	2.5	0.8	-0.1
C9	-0.644	-0.137	2.502	-0.560	-0.150	2.430	84.3	40.2	-99.0	6.8
H10	2.020	2.036	0.237	2.052	2.118	0.171	-2.2	11.1	-7.4	0.7
H11	3.374	1.136	-0.251	3.463	1.109	-0.257	57.7	-45.2	25.7	3.1
H12	2.565	1.845	-1.580	2.489	1.897	-1.529	-21.9	-18.0	54.6	1.8
H13	0.405	-1.710	-1.172	0.258	-1.735	-1.185	-56.2	41.5	15.4	3.5
H14	-2.076	0.141	-1.792	-2.152	0.149	-1.649	-18.1	13.4	-2.5	0.6
H15	-2.249	-1.758	-1.997	-2.161	-1.657	-1.976	15.5	39.0	23.3	2.9
H16	-1.647	-1.989	0.424	-1.542	-2.094	0.393	-4.7	-45.5	15.7	1.9
H17	-0.688	-1.122	2.794	-0.626	-1.156	2.838	-0.1	-48.1	20.1	1.3
H18	-0.628	0.560	3.280	-0.684	0.569	3.236	-6.3	21.0	27.0	-0.3
H19	0.524	0.044	1.868	0.412	-0.003	1.964	-77.7	-16.0	46.2	6.9

Sum of the work: 74.3 kcal/mol. Energy above the relaxed shape: 73.7 kcal/mol

# CC(C)C[C@@H](O)F

atom	x (Å)	y (Å)	z (Å)	x0 (Å)	y0 (Å)	z0 (Å)	Fx (kcal/mol/Å)	Fy (kcal/mol/Å)	Fz (kcal/mol/Å)	work (kcal/mol)
C1	0.694	-0.872	-1.262	0.646	-0.876	-1.232	-88.8	2.0	160.6	4.5
C2	-0.073	0.307	-0.564	-0.001	0.362	-0.622	86.8	81.2	-42.9	6.6
C3	-1.117	0.976	-1.543	-1.090	0.896	-1.544	4.7	-82.0	43.4	3.3
C4	-0.618	0.029	0.802	-0.594	0.077	0.756	61.3	96.2	5.6	2.9
C5	0.356	-0.493	1.846	0.407	-0.373	1.784	81.9	96.2	-131.2	11.9
O6	1.409	0.591	2.003	1.349	0.621	1.965	-164.3	35.8	-140.4	8.1
F7	-0.260	-0.662	2.893	-0.259	-0.595	2.985	-77.8	-21.9	154.6	6.3
H8	1.536	-1.155	-0.703	1.484	-1.240	-0.639	23.0	-11.7	24.0	0.7
H9	-0.004	-1.671	-1.306	-0.083	-1.684	-1.320	-11.2	-26.4	0.1	0.6
H10	1.002	-0.725	-2.139	1.023	-0.658	-2.231	49.8	43.0	-162.6	9.4
H11	0.750	1.215	-0.476	0.763	1.132	-0.504	-38.3	-51.9	4.1	1.8
H12	-1.814	0.099	-1.642	-1.873	0.148	-1.685	-5.5	26.6	-7.0	1.0
H13	-0.593	1.025	-2.499	-0.684	1.142	-2.525	-11.1	26.4	2.6	2.0
H14	-1.594	1.792	-0.973	-1.552	1.794	-1.133	6.0	0.6	-28.0	2.4
H15	-1.051	1.044	1.176	-1.070	0.976	1.153	18.6	-41.0	-5.2	1.3
H16	-1.391	-0.573	0.664	-1.361	-0.696	0.679	-79.6	-70.4	-0.7	3.1
H17	0.911	-1.355	1.622	0.875	-1.328	1.540	14.2	-30.7	-19.2	0.1
H18	1.923	0.268	2.593	2.021	0.300	2.572	130.1	-72.2	142.0	3.7

Sum of the work: 69.9 kcal/mol. Energy above the relaxed shape: 66.4 kcal/mol

# c1cc([C@H]2O[C@H]2c2ccncc2)ccn1

atom	x (Å)	y (Å)	z (Å)	x0 (Å)	y0 (Å)	z0 (Å)	Fx (kcal/mol/Å)	Fy (kcal/mol/Å)	Fz (kcal/mol/Å)	work (kcal/mol)
C1	-2.834	-0.689	1.769	-2.766	-0.684	1.707	-52.6	77.1	-211.2	5.0
C2	-2.569	0.147	0.545	-2.474	0.115	0.611	52.5	-30.0	47.1	4.5
C3	-1.286	0.814	0.513	-1.288	0.846	0.608	-61.8	-28.7	65.1	2.7
C4	-1.034	1.670	-0.621	-0.954	1.690	-0.564	47.4	29.1	0.0	2.2
O5	0.450	2.391	-0.552	0.265	2.428	-0.532	-59.4	-13.8	-7.4	5.2
C6	0.186	1.311	-1.388	0.163	1.366	-1.476	-11.7	26.6	-90.1	4.8
C7	1.112	0.100	-1.254	1.036	0.184	-1.274	-226.6	121.8	-104.6	14.8
C8	0.745	-0.973	-1.951	0.788	-0.996	-1.969	-42.4	-58.0	-59.2	0.3
C9	1.511	-1.993	-1.678	1.622	-2.085	-1.759	81.6	-148.1	-53.8	13.5
N10	2.684	-1.990	-0.916	2.670	-2.069	-0.929	-34.1	-80.4	-32.4	3.6
C11	2.954	-0.991	-0.220	2.903	-0.929	-0.277	-103.8	112.8	-38.8	7.2
C12	2.005	0.232	-0.450	2.123	0.215	-0.410	290.3	-2.7	227.7	21.7
C13	-0.436	0.672	1.698	-0.458	0.745	1.716	-25.4	5.2	1.1	0.5
C14	-0.830	-0.174	2.778	-0.845	-0.084	2.764	-28.9	63.5	-104.9	3.8
N15	-2.055	-0.727	2.663	-1.973	-0.796	2.776	138.6	-47.6	207.4	19.0
H16	-3.653	-1.309	1.771	-3.680	-1.263	1.730	-52.1	-25.0	1.5	0.1
H17	-3.187	-0.031	-0.312	-3.162	0.166	-0.224	-7.5	13.9	-8.6	0.9
H18	-1.872	2.364	-1.002	-1.788	2.234	-0.993	40.5	-30.5	8.8	3.7
H19	-0.040	1.546	-2.551	0.059	1.695	-2.506	23.8	-5.1	52.7	2.0
H20	-0.020	-1.112	-2.745	-0.045	-1.074	-2.655	9.0	17.0	23.1	1.3
H21	1.480	-3.027	-2.333	1.443	-3.017	-2.279	-8.7	61.2	43.0	1.6
H22	3.747	-1.013	0.410	3.757	-0.928	0.387	54.2	7.2	41.2	0.1
H23	2.366	1.157	0.163	2.357	1.113	0.141	-33.9	-35.6	-33.7	1.3
H24	0.365	1.408	1.811	0.461	1.307	1.766	2.2	-16.3	-5.2	1.0
H25	-0.234	-0.179	3.635	-0.215	-0.180	3.639	8.7	-13.5	31.1	0.2

Sum of the work: 121.0 kcal/mol. Energy above the relaxed shape: 120.6 kcal/mol